Calculated geometry (isolated molecules, Å, at the energy minimum)

N#C/C=C/C=C\C=C/C1CCC1, C11H13N:

25
N#C/C=C/C=C\C=C/C1CCC1
N -4.058 -0.474 5.450
C -3.504 0.186 4.674
C -2.823 1.009 3.729
C -2.092 0.484 2.727
C -1.387 1.302 1.769
C -0.637 0.839 0.743
C -0.421 -0.553 0.409
C 0.363 -0.999 -0.591
C 1.171 -0.200 -1.545
C 1.020 -0.500 -3.060
C 2.540 -0.284 -3.212
C 2.674 -0.558 -1.700
H -2.919 2.079 3.857
H -2.030 -0.592 2.646
H -1.471 2.374 1.902
H -0.159 1.578 0.114
H -0.930 -1.296 1.008
H 0.429 -2.074 -0.728
H 1.070 0.870 -1.374
H 0.754 -1.546 -3.213
H 0.341 0.128 -3.633
H 2.769 0.755 -3.445
H 3.081 -0.930 -3.899
H 2.831 -1.619 -1.504
H 3.390 0.022 -1.123

Rotational constants (GHz): 4.162, 0.246, 0.241

N#C/C=C/C=C/C=C\C=O, C8H7NO:

17
N#C/C=C/C=C/C=C\C=O
N -0.787 4.712 2.602
C -0.754 3.959 1.722
C -0.718 3.045 0.629
C -0.330 1.765 0.780
C -0.284 0.829 -0.315
C 0.099 -0.457 -0.169
C 0.139 -1.372 -1.287
C 0.496 -2.673 -1.257
C 0.906 -3.404 -0.055
O 1.215 -4.577 -0.078
H -1.017 3.429 -0.337
H -0.037 1.412 1.761
H -0.572 1.191 -1.297
H 0.383 -0.805 0.815
H -0.152 -0.949 -2.243
H 0.488 -3.258 -2.167
H 0.926 -2.848 0.895

Rotational constants (GHz): 5.911, 0.350, 0.330

N#C/C=C/C=C\C=C/C=O, C8H7NO:

17
N#C/C=C/C=C\C=C/C=O
N -3.631 3.599 0.882
C -3.025 2.646 1.143
C -2.293 1.470 1.482
C -1.316 0.983 0.693
C -0.579 -0.208 1.042
C 0.414 -0.780 0.321
C 0.906 -0.273 -0.940
C 1.897 -0.816 -1.682
C 2.671 -2.029 -1.363
O 2.533 -2.724 -0.377
H -2.559 0.981 2.409
H -1.087 1.506 -0.225
H -0.861 -0.681 1.976
H 0.882 -1.675 0.700
H 0.446 0.625 -1.334
H 2.170 -0.331 -2.610
H 3.433 -2.293 -2.116

Rotational constants (GHz): 5.704, 0.414, 0.386

N#C/C=C/C=C/C=C/CC(=O)O, C9H9NO2:

21
N#C/C=C/C=C/C=C/CC(=O)O
N 5.198 -4.206 0.202
C 4.505 -3.352 -0.164
C 3.669 -2.295 -0.627
C 2.592 -1.880 0.068
C 1.733 -0.810 -0.371
C 0.649 -0.412 0.324
C -0.230 0.655 -0.100
C -1.315 1.029 0.592
C -2.224 2.133 0.168
C -3.672 1.717 0.164
O -4.116 0.705 0.636
O -4.445 2.651 -0.426
H 3.941 -1.835 -1.567
H 2.350 -2.367 1.005
H 1.983 -0.315 -1.304
H 0.404 -0.916 1.254
H 0.017 1.161 -1.028
H -1.570 0.512 1.509
H -2.153 2.981 0.856
H -1.963 2.515 -0.818
H -5.353 2.328 -0.371

Rotational constants (GHz): 5.231, 0.201, 0.197